Isomers, calculated (gas phase, 298.15 K)

**C8H11F3O2 (±0.2 kcal/mol)**

isomer: relative enthalpy (kcal/mol)
- O[C@H](/C=C\OC(F)(F)F)C1CCC1: 0.1
- O[C@H](/C=C/OC(F)(F)F)C1CCC1: 0.0

**C7H14FNO2 (±0.5 kcal/mol)**

- COCC/N=C(\CCF)OC: 48.7
- CC(C)(C)CNC(=O)OCF: 0.0

**C7H9FN2 (±0.5 kcal/mol)**

- CN(C)c1ccnc(F)c1: 12.0
- CN(C)c1cccc(F)n1: 8.2
- CN(C)c1ncccc1F: 18.3
- CC(C)c1cc(F)ncn1: 0.0
- CN(C)c1cccnc1F: 19.4
- Nc1cccc(NCF)c1: 2.4
- CN(C)c1cc(F)ccn1: 13.1
- CC(C)c1ccc(F)nn1: 26.2

**C7H11F3N2O4 (±0.3 kcal/mol)**

- COC(=O)N1CNC[C@H](O)[C@@H]1OC(F)(F)F: 0.0
- COC(=O)N1CNC[C@H](O)[C@H]1OC(F)(F)F: 0.8

**C7H10O2S (±0.2 kcal/mol)**

- O=C(/C=C(\O)C1CC1)CS: 0.0
- O=C(/C=C(/O)C1CC1)CS: 10.8

**C12H14O3 (±0.2 kcal/mol)**

- COc1ccc(C/C(O)=C\C(C)=O)cc1: 9.9
- COc1ccc(C/C(O)=C/C(C)=O)cc1: 0.0